Calculated bond strengths (isolated molecules, 298.15 K, ±0.02 eV)

CCNc1cccc(Br)c1:

bond: radicals formed; bond dissociation enthalpy (eV)
C-N: [CH2]C + [NH]c1cccc(Br)c1; 3.213
C-C: [CH3] + [CH2]Nc1cccc(Br)c1; 3.538
C-Br: CCNc1c[c]ccc1 + [Br]; 3.571
N-H: CC[N]c1cccc(Br)c1 + [H]; 3.866
C-H: C[CH]Nc1cccc(Br)c1 + [H]; 3.949
C-N: CC[NH] + Brc1c[c]ccc1; 4.385
C-H: [CH2]CNc1cccc(Br)c1 + [H]; 4.427
C-H: CCNc1c[c]cc(Br)c1 + [H]; 4.876
C-H: CCNc1[c]ccc(Br)c1 + [H]; 4.918
C-H: CCNc1[c]c(Br)ccc1 + [H]; 4.940
C-H: CCNc1cc[c]c(Br)c1 + [H]; 4.991

CCNc1cccc(C#N)c1:

C-N: [CH2]C + N#Cc1cccc([NH])c1; 3.268
C-C: [CH3] + [CH2]Nc1cccc(C#N)c1; 3.551
N-H: CC[N]c1cccc(C#N)c1 + [H]; 3.911
C-H: C[CH]Nc1cccc(C#N)c1 + [H]; 3.958
C-N: CC[NH] + N#Cc1c[c]ccc1; 4.428
C-H: [CH2]CNc1cccc(C#N)c1 + [H]; 4.431
C-H: CCNc1c[c]cc(C#N)c1 + [H]; 4.903
C-H: CCNc1[c]ccc(C#N)c1 + [H]; 4.908
C-H: CCNc1[c]c(C#N)ccc1 + [H]; 4.966
C-H: CCNc1cc[c]c(C#N)c1 + [H]; 5.010
C-C: CCNc1c[c]ccc1 + [C]#N; 5.824

CCNc1cccc(C(=O)O)c1:

C-N: [CH2]C + [NH]c1cccc(C(=O)O)c1; 3.223
C-C: [CH3] + [CH2]Nc1cccc(C(=O)O)c1; 3.534
N-H: CC[N]c1cccc(C(=O)O)c1 + [H]; 3.881
C-H: C[CH]Nc1cccc(C(=O)O)c1 + [H]; 3.955
C-N: CC[NH] + O=C(O)c1c[c]ccc1; 4.397
C-H: [CH2]CNc1cccc(C(=O)O)c1 + [H]; 4.425
C-C: CCNc1c[c]ccc1 + O=[C]O; 4.644
O-H: CCNc1cccc(C([O])=O)c1 + [H]; 4.728
C-O: CCNc1cccc([C]=O)c1 + [OH]; 4.740
C-H: CCNc1c[c]cc(C(=O)O)c1 + [H]; 4.888
C-H: CCNc1[c]ccc(C(=O)O)c1 + [H]; 4.896
C-H: CCNc1[c]c(C(=O)O)ccc1 + [H]; 4.944
C-H: CCNc1cc[c]c(C(=O)O)c1 + [H]; 4.979

CCNc1cccc(C(C)(C)C)c1:

C-N: [CH2]C + CC(C)(C)c1cccc([NH])c1; 3.138
C-C: CCNc1cccc([C](C)C)c1 + [CH3]; 3.313
C-C: [CH3] + [CH2]Nc1cccc(C(C)(C)C)c1; 3.516
N-H: CC[N]c1cccc(C(C)(C)C)c1 + [H]; 3.812
C-H: C[CH]Nc1cccc(C(C)(C)C)c1 + [H]; 3.935
C-C: CCNc1c[c]ccc1 + C[C](C)C; 4.242
C-N: CC[NH] + CC(C)(C)c1c[c]ccc1; 4.340
C-H: [CH2]CNc1cccc(C(C)(C)C)c1 + [H]; 4.420
C-H: [CH2]C(C)(C)c1cccc(NCC)c1 + [H]; 4.433
C-H: CCNc1[c]c(C(C)(C)C)ccc1 + [H]; 4.824
C-H: CCNc1c[c]cc(C(C)(C)C)c1 + [H]; 4.857
C-H: CCNc1cc[c]c(C(C)(C)C)c1 + [H]; 4.871
C-H: CCNc1[c]ccc(C(C)(C)C)c1 + [H]; 4.899